Calculated reaction energies (isolated molecules, 298.15 K, from a machine-learned potential, ±0.5 kcal/mol):

reaction: type, ΔH (kcal/mol)
- NC(=O)N[N+](=O)[O-] + O -> N + O=C(O)N[N+](=O)[O-]: hydrolysis of the C(=O)-N bond, 5.1
- NC(=O)N[N+](=O)[O-] + O -> NC(=O)O + N[N+](=O)[O-]: hydrolysis of the C(=O)-N bond, -3.5